# Isomers of C12H11F3 (calculated, gas phase, 298.15 K, ±0.7 kcal/mol)

isomer: ΔH relative to the lowest isomer listed (kcal/mol)
- CC=C=CCc1ccc(C(F)(F)F)cc1: 19.4
- C=C(/C=C/Cc1ccccc1)C(F)(F)F: 6.8
- C=C(/C=C/C(F)(F)F)Cc1ccccc1: 4.9
- FC(F)(F)/C=C/C=C/Cc1ccccc1: 4.9
- C=C(/C=C/C)c1ccc(C(F)(F)F)cc1: 3.6
- C=C(/C=C/C(F)(F)F)c1ccc(C)cc1: 3.0
- C=C(C)/C=C/c1ccc(C(F)(F)F)cc1: 0.4
- Cc1ccc(/C=C/C=C/C(F)(F)F)cc1: 0.0